# Computed bonds broken and formed (gas phase, 298.15 K, bond dissociation enthalpies in kJ/mol, ±2 kJ/mol)

CCC1CC(=O)N(CO)C1 + ClCl → O=C1CC(CCl)CN1CO + CCl
Broken: C-C in CCC1CC(=O)N(CO)C1 376, Cl-Cl in ClCl 242
Formed: C-Cl in O=C1CC(CCl)CN1CO 355, C-Cl in CCl 350
ΔH = 618 - 705 = -87 kJ/mol

CCC1CC(=O)N(F)C1 + BrBr → Br + CC(Br)C1CC(=O)N(F)C1
Broken: H-C in CCC1CC(=O)N(F)C1 415, Br-Br in BrBr 192
Formed: H-Br in Br 365, C-Br in CC(Br)C1CC(=O)N(F)C1 297
ΔH = 607 - 662 = -55 kJ/mol